## Bonds broken and formed (calculated, isolated molecules, 298.15 K, bond dissociation enthalpies in kJ/mol, from a machine-learned potential, ±2 kJ/mol)

CC(C)(C)CC(C)(C)C + Cl -> CC(C)(C)CC(C)(C)CCl + [H][H]
Broken: C-H in CC(C)(C)CC(C)(C)C 422.2, Cl-H in Cl 431.1
Formed: C-Cl in CC(C)(C)CC(C)(C)CCl 355.7, H-H in [H][H] 435.4
ΔH = 853.3 - 791.1 = 62.2 kJ/mol